**Conformers (calculated, gas phase, atoms numbered as in the SMILES, hydrogens last, ±0.1 kcal/mol)**

**C=C[C@H](N/C=C/SC)N(C)C**

conformer,shape,energy above the lowest (kcal/mol)
1,C1-C2-C3-N4 -130°; C2-C3-N4-C5 158°; C3-N4-C5-C6 19°; C5-C6-S7-C8 113°; C2-C3-N9-C10 56°,0.00
2,C1-C2-C3-N4 -135°; C2-C3-N4-C5 55°; C3-N4-C5-C6 151°; C5-C6-S7-C8 -108°; C2-C3-N9-C10 -75°,0.14
3,C1-C2-C3-N4 147°; C2-C3-N4-C5 158°; C3-N4-C5-C6 153°; C5-C6-S7-C8 117°; C2-C3-N9-C10 75°,0.16
4,C1-C2-C3-N4 149°; C2-C3-N4-C5 -50°; C3-N4-C5-C6 -157°; C5-C6-S7-C8 -112°; C2-C3-N9-C10 -162°,0.88
5,C1-C2-C3-N4 -112°; C2-C3-N4-C5 126°; C3-N4-C5-C6 16°; C5-C6-S7-C8 -113°; C2-C3-N9-C10 -59°,1.04

**C=C(C)[C@H]1CC[C@H](CN)C1**

conformer,shape,energy above the lowest (kcal/mol)
1,C1-C2-C4-C5 1°; C6-C7-C8-N9 177°; C7-C8-N9-H24 176°,0.00
2,C1-C2-C4-C5 0°; C6-C7-C8-N9 63°; C7-C8-N9-H24 177°,0.11
3,C1-C2-C4-C5 0°; C6-C7-C8-N9 60°; C7-C8-N9-H24 -58°,0.16
4,C1-C2-C4-C5 119°; C6-C7-C8-N9 178°; C7-C8-N9-H24 66°,0.38
5,C1-C2-C4-C5 116°; C6-C7-C8-N9 65°; C7-C8-N9-H24 177°,0.40

**CCC/C=C\O**

conformer,shape,energy above the lowest (kcal/mol)
1,C1-C2-C3-C4 68°; C2-C3-C4-C5 -100°; C4-C5-O6-H16 2°,0.00
2,C1-C2-C3-C4 -178°; C2-C3-C4-C5 -110°; C4-C5-O6-H16 0°,0.31
3,C1-C2-C3-C4 -63°; C2-C3-C4-C5 -102°; C4-C5-O6-H16 0°,0.69
4,C1-C2-C3-C4 65°; C2-C3-C4-C5 -113°; C4-C5-O6-H16 -180°,0.94
5,C1-C2-C3-C4 -178°; C2-C3-C4-C5 -117°; C4-C5-O6-H16 -179°,0.98